**Tautomers (calculated, isolated molecules, 298.15 K, machine-learned potential, ±0.7 kcal/mol)**

tautomer A: tautomer B, ΔH (A to B) (kcal/mol), ΔG (A to B) (kcal/mol)
- CC(=O)OCc1ccc(C(F)(F)F)cc1: C=C(O)OCc1ccc(C(F)(F)F)cc1, 26.5, 26.8